Conformers, computed (gas phase, atoms numbered as in the SMILES, hydrogens last, from a machine-learned potential, ±0.004 eV)

CN1[C@H](OCC2CCC2)CC[C@@H]1[Si](C)(C)CC(N)=O

conformer: shape | ΔE (eV)
- 1: N2-C3-O4-C5 74°; C3-O4-C5-C6 180°; O4-C5-C6-C7 72°; C11-C12-Si13-C14 49°; C12-Si13-C16-C17 -95°; hydrogen bond N18-H···N2 2.07 Å | 0.000
- 2: N2-C3-O4-C5 166°; C3-O4-C5-C6 -178°; O4-C5-C6-C7 -55°; C11-C12-Si13-C14 86°; C12-Si13-C16-C17 97°; hydrogen bond N18-H···N2 2.10 Å | 0.092
- 3: N2-C3-O4-C5 74°; C3-O4-C5-C6 169°; O4-C5-C6-C7 177°; C11-C12-Si13-C14 84°; C12-Si13-C16-C17 98°; hydrogen bond N18-H···N2 2.11 Å | 0.123
- 4: N2-C3-O4-C5 -38°; C3-O4-C5-C6 -64°; O4-C5-C6-C7 -68°; C11-C12-Si13-C14 176°; C12-Si13-C16-C17 -85°; hydrogen bond N18-H···N2 2.10 Å | 0.145
- 5: N2-C3-O4-C5 -62°; C3-O4-C5-C6 161°; O4-C5-C6-C7 -171°; C11-C12-Si13-C14 167°; C12-Si13-C16-C17 51° | 0.192

O=C1OC[C@H](B(O)O)[C@H]1[C@@H]1CO1

- 1: C4-C5-B6-O7 -161°; C5-B6-O7-H16 1°; C5-B6-O8-H17 179°; C5-C9-C10-C11 18°; hydrogen bond O7-H···O12 1.82 Å | 0.000
- 2: C4-C5-B6-O7 -57°; C5-B6-O7-H16 -177°; C5-B6-O8-H17 177°; C5-C9-C10-C11 14° | 0.292
- 3: C4-C5-B6-O7 -141°; C5-B6-O7-H16 -179°; C5-B6-O8-H17 178°; C5-C9-C10-C11 142° | 0.333
- 4: C4-C5-B6-O7 -45°; C5-B6-O7-H16 -178°; C5-B6-O8-H17 179°; C5-C9-C10-C11 -82° | 0.396

O=C1OC[C@H](B(O)O)[C@@H]1[C@H]1CO1

- 1: C4-C5-B6-O7 -61°; C5-B6-O7-H16 -5°; C5-B6-O8-H17 -178°; C5-C9-C10-C11 -130°; hydrogen bond O7-H···O12 1.96 Å | 0.000
- 2: C4-C5-B6-O7 -10°; C5-B6-O7-H16 178°; C5-B6-O8-H17 176°; C5-C9-C10-C11 -37° | 0.169
- 3: C4-C5-B6-O7 145°; C5-B6-O7-H16 179°; C5-B6-O8-H17 1°; C5-C9-C10-C11 80° | 0.192

O=C1OC[C@H](B(O)O)[C@@H]1[C@@H]1CO1

- 1: C4-C5-B6-O7 45°; C5-B6-O7-H16 178°; C5-B6-O8-H17 7°; C5-C9-C10-C11 154°; hydrogen bond O8-H···O12 1.89 Å | 0.000
- 2: C4-C5-B6-O7 -26°; C5-B6-O7-H16 -176°; C5-B6-O8-H17 3°; C5-C9-C10-C11 151° | 0.132
- 3: C4-C5-B6-O7 151°; C5-B6-O7-H16 175°; C5-B6-O8-H17 -175°; C5-C9-C10-C11 148° | 0.205

CCCC(C)(C)[C@]1(F)[C@H](O)O[C@H](OC(=O)c2cnnnc2)[C@H]1C

- 1: C1-C2-C3-C4 -175°; C2-C3-C4-C5 69°; C3-C4-C7-F8 76°; C7-C9-O10-H38 -80°; O11-C12-O13-C14 -59°; hydrogen bond O10-H···O15 1.85 Å | 0.000
- 2: C1-C2-C3-C4 -176°; C2-C3-C4-C5 71°; C3-C4-C7-F8 -42°; C7-C9-O10-H38 -80°; O11-C12-O13-C14 -59°; hydrogen bond O10-H···O15 1.86 Å | 0.011
- 3: C1-C2-C3-C4 -176°; C2-C3-C4-C5 70°; C3-C4-C7-F8 -162°; C7-C9-O10-H38 -171°; O11-C12-O13-C14 138° | 0.034
- 4: C1-C2-C3-C4 -175°; C2-C3-C4-C5 71°; C3-C4-C7-F8 -162°; C7-C9-O10-H38 -172°; O11-C12-O13-C14 133° | 0.035
- 5: C1-C2-C3-C4 179°; C2-C3-C4-C5 54°; C3-C4-C7-F8 59°; C7-C9-O10-H38 -172°; O11-C12-O13-C14 166° | 0.048

CCCC(C)(C)[C@]1(F)[C@H](O)O[C@@H](OC(=O)c2cnnnc2)[C@H]1C

- 1: C1-C2-C3-C4 -175°; C2-C3-C4-C5 73°; C3-C4-C7-F8 -41°; C7-C9-O10-H38 -170°; O11-C12-O13-C14 -84° | 0.000
- 2: C1-C2-C3-C4 -170°; C2-C3-C4-C5 174°; C3-C4-C7-F8 -152°; C7-C9-O10-H38 -170°; O11-C12-O13-C14 -138° | 0.125
- 3: C1-C2-C3-C4 66°; C2-C3-C4-C5 -76°; C3-C4-C7-F8 -166°; C7-C9-O10-H38 -170°; O11-C12-O13-C14 -81° | 0.135
- 4: C1-C2-C3-C4 -177°; C2-C3-C4-C5 -56°; C3-C4-C7-F8 63°; C7-C9-O10-H38 -173°; O11-C12-O13-C14 -161° | 0.137
- 5: C1-C2-C3-C4 174°; C2-C3-C4-C5 -71°; C3-C4-C7-F8 -64°; C7-C9-O10-H38 176°; O11-C12-O13-C14 -135° | 0.152